# Calculated deprotonation enthalpies of C=C(C)C=CCC#N (gas phase, 298.15 K, ±0.5 kcal/mol)

ion formed	atom	deprotonation enthalpy (kcal/mol)
C=C(C)C=C[CH-]C#N	C	348.1